Isomers (calculated, gas phase, 298.15 K):

**C8H10FN5O5S2 (±1.3 kJ/mol)**

isomer	ΔH relative to the lowest isomer listed (kJ/mol)
CN(C)[C@@H]1c2c(nc([N+](=O)[O-])nc2S(N)(=O)=O)O[C@]1(F)S	0
CN(C)[C@@H]1c2c(nc([N+](=O)[O-])nc2S(N)(=O)=O)O[C@@]1(F)S	10

**C5H11NO2 (±1.5 kJ/mol)**

isomer	ΔH relative to the lowest isomer listed (kJ/mol)
CC(C)(O)CC(N)=O	0
CCCOC(=O)NC	34
CC(=O)NC[C@@H](C)O	35
CNC(=O)CCCO	59
COCCC(=N)OC	175

**C11H12N4OS2 (±1.2 kJ/mol)**

isomer	ΔH relative to the lowest isomer listed (kJ/mol)
NN/C(=N/O)c1cccnc1CSc1cccs1	0
NN/C(=N\O)c1cccnc1CSc1cccs1	11

**C4H4BrNO (±0.7 kJ/mol)**

isomer	ΔH relative to the lowest isomer listed (kJ/mol)
O=C/N=C/C=C/Br	0
O=C/N=C/C=C\Br	6
O=C/N=C\C=C\Br	8
O=C/N=C\C=C/Br	10